**Calculated enthalpies of isomers (isolated molecules, 298.15 K)**

**C8H14O2 (±0.8 kJ/mol)**

isomer                relative enthalpy (kJ/mol)
CC(=O)O/C=C(/C)C(C)C  1.8
CC(=O)O/C=C(\C)C(C)C  0.0

**C11H13F4N3O3S3 (±1.4 kJ/mol)**

isomer                                                     relative enthalpy (kJ/mol)
CC[C@@H]1SC[C@@](F)(NC(=O)c2nsc(O)n2)C[C@@H](OC(F)(F)F)S1  4.9
CC[C@@H]1SC[C@](F)(NC(=O)c2nsc(O)n2)C[C@H](OC(F)(F)F)S1    4.4
CC[C@@H]1SC[C@](F)(NC(=O)c2nsc(O)n2)C[C@@H](OC(F)(F)F)S1   1.0
CC[C@@H]1SC[C@@](F)(NC(=O)c2nsc(O)n2)C[C@H](OC(F)(F)F)S1   0.0

**C15H26F3NO3 (±4 kJ/mol)**

isomer                                                 relative enthalpy (kJ/mol)
COCO[C@@]12[C@H](CC[C@](C)(C(C)C)CN1C(F)(F)F)[C@H]2OC  251.0
CCO[C@@H]1CC[C@@H](CC[C@@H]2NCCCO2)C[C@H]1OC(F)(F)F    0.0

**C8H8FNO3 (±1 kJ/mol)**

isomer                 relative enthalpy (kJ/mol)
O=C(CCF)O/N=C/c1ccco1  5.6
O=C(CCF)O/N=C\c1ccco1  0.0

**C7H11NO2 (±1.9 kJ/mol)**

isomer             relative enthalpy (kJ/mol)
C#CCOC(=N)CCCO     234.2
C=CCCC(=O)/N=C/OC  108.8
CCCC(=O)OCCC#N     0.0

**C11H16OS (±1 kJ/mol)**

isomer                        relative enthalpy (kJ/mol)
C=CC/C=C\S[C@@H](C=C)CC(C)=O  1.6
C=CC/C=C/S[C@@H](C=C)CC(C)=O  0.0